**Conformers, computed (gas phase, atoms numbered as in the SMILES, hydrogens last, ±0.4 kJ/mol)**

**CC(=O)Cc1ccc(S)cc1**

conformer: shape | ΔE (kJ/mol)
- 1: C1-C2-C4-C5 -77°; C2-C4-C5-C6 110°; C7-C8-S9-H19 178° | 0.00
- 2: C1-C2-C4-C5 -73°; C2-C4-C5-C6 -67°; C7-C8-S9-H19 179° | 0.27
- 3: C1-C2-C4-C5 167°; C2-C4-C5-C6 69°; C7-C8-S9-H19 -6° | 4.19
- 4: C1-C2-C4-C5 -165°; C2-C4-C5-C6 113°; C7-C8-S9-H19 -6° | 4.37

**COC(=O)[C@H]1CCCN[C@H]1C(C)C**

- 1: C1-O2-C3-O4 1°; O2-C3-C5-C6 96°; N9-C10-C11-C12 174°; C3 on C5 axial; C11 on C10 equatorial | 0.00
- 2: C1-O2-C3-O4 -1°; O2-C3-C5-C6 125°; N9-C10-C11-C12 -75°; C3 on C5 axial; C11 on C10 equatorial | 7.13
- 3: C1-O2-C3-O4 2°; O2-C3-C5-C6 -66°; N9-C10-C11-C12 58°; C3 on C5 axial; C11 on C10 equatorial | 12.36
- 4: C1-O2-C3-O4 2°; O2-C3-C5-C6 -62°; N9-C10-C11-C12 -72°; C3 on C5 axial; C11 on C10 equatorial | 13.07
- 5: C1-O2-C3-O4 -3°; O2-C3-C5-C6 176°; N9-C10-C11-C12 -52°; C3 on C5 equatorial; C11 on C10 axial | 15.50